# Tautomeric equilibria, computed (gas phase, 298.15 K, machine-learned potential, ±0.6 kcal/mol)

{"tautomer_a": "COc1ccc2[nH]c(C3CC3)nc2c1", "tautomer_b": "COc1ccc2nc(C3CC3)[nH]c2c1", "delta_h_a_to_b_kcal_per_mol": 0.3, "delta_g_a_to_b_kcal_per_mol": 0.3}
{"tautomer_a": "COc1ccc2c(c1)=NC(C=O)N=2", "tautomer_b": "COc1ccc2nc(C=O)[nH]c2c1", "delta_h_a_to_b_kcal_per_mol": -32.0, "delta_g_a_to_b_kcal_per_mol": -31.6}
{"tautomer_a": "COc1ccc2[nH]c(C=O)nc2c1", "tautomer_b": "COc1ccc2nc(C=O)[nH]c2c1", "delta_h_a_to_b_kcal_per_mol": -0.4, "delta_g_a_to_b_kcal_per_mol": -0.4}
{"tautomer_a": "COc1ccc2c(c1)=NC(=CO)N=2", "tautomer_b": "COc1ccc2nc(C=O)[nH]c2c1", "delta_h_a_to_b_kcal_per_mol": -21.4, "delta_g_a_to_b_kcal_per_mol": -21.7}
{"tautomer_a": "COc1ccc2[nH]c(CN)nc2c1", "tautomer_b": "COc1ccc2nc(CN)[nH]c2c1", "delta_h_a_to_b_kcal_per_mol": 0.1, "delta_g_a_to_b_kcal_per_mol": 0.1}
{"tautomer_a": "COc1ccc2c(c1)NC(=Cc1ccccc1)N2", "tautomer_b": "COc1ccc2nc(Cc3ccccc3)[nH]c2c1", "delta_h_a_to_b_kcal_per_mol": -16.7, "delta_g_a_to_b_kcal_per_mol": -16.3}
{"tautomer_a": "COc1ccc2[nH]c(Cc3ccccc3)nc2c1", "tautomer_b": "COc1ccc2nc(Cc3ccccc3)[nH]c2c1", "delta_h_a_to_b_kcal_per_mol": 0.1, "delta_g_a_to_b_kcal_per_mol": 0.1}
{"tautomer_a": "COc1ccc2[nH]c(Cl)nc2c1", "tautomer_b": "COc1ccc2nc(Cl)[nH]c2c1", "delta_h_a_to_b_kcal_per_mol": 0.1, "delta_g_a_to_b_kcal_per_mol": 0.1}
{"tautomer_a": "COc1ccc2[nH]c(SC)nc2c1", "tautomer_b": "COc1ccc2nc(SC)[nH]c2c1", "delta_h_a_to_b_kcal_per_mol": 0.1, "delta_g_a_to_b_kcal_per_mol": 0.2}
{"tautomer_a": "COc1ccc2[nH]cnc2c1", "tautomer_b": "COc1ccc2nc[nH]c2c1", "delta_h_a_to_b_kcal_per_mol": 0.1, "delta_g_a_to_b_kcal_per_mol": 0.1}
{"tautomer_a": "COc1nc2cc(-c3ccccc3)ccc2[nH]1", "tautomer_b": "COc1nc2ccc(-c3ccccc3)cc2[nH]1", "delta_h_a_to_b_kcal_per_mol": -0.1, "delta_g_a_to_b_kcal_per_mol": 0.0}